**Enthalpies of homolysis, calculated (isolated molecules, 298.15 K, from a machine-learned potential, ±0.5 kcal/mol)**

CSCOc1ccccc1:

bond: radicals formed | enthalpy of homolysis (kcal/mol)
- C-S: [CH3] (methyl radical) + [S]COc1ccccc1 | 74.2
- C-S: C[S] + [CH2]Oc1ccccc1 | 71.0
- C-O: [CH2]SC + [O]c1ccccc1 (phenoxy radical) | 59.2
- C-O: CSC[O] + [c]1ccccc1 (phenyl radical) | 99.4
- C-H: [CH2]SCOc1ccccc1 + [H] (hydrogen atom) | 94.9
- C-H: CS[CH]Oc1ccccc1 + [H] (hydrogen atom) | 93.1
- C-H: CSCOc1[c]cccc1 + [H] (hydrogen atom) | 112.0
- C-H: CSCOc1c[c]ccc1 + [H] (hydrogen atom) | 112.5
- C-H: CSCOc1cc[c]cc1 + [H] (hydrogen atom) | 113.6

OCc1cnc(S)nc1:

- C-O: [OH] (hydroxyl radical) + [CH2]c1cnc(S)nc1 | 80.8
- C-C: [CH2]O + Sc1nc[c]cn1 | 101.2
- C-S: OCc1cn[c]nc1 + [SH] (sulfanyl radical) | 87.4
- O-H: [O]Cc1cnc(S)nc1 + [H] (hydrogen atom) | 105.8
- C-H: O[CH]c1cnc(S)nc1 + [H] (hydrogen atom) | 83.1
- C-H: OCc1[c]nc(S)nc1 + [H] (hydrogen atom) | 106.5
- S-H: OCc1cnc([S])nc1 + [H] (hydrogen atom) | 89.6